A distorted molecule, computed forces (eV/Å, ±0.009) and positions (Å). Atoms in the order of the SMILES, hydrogens last

## COc1ccc([C@@](N)(O)CC(=O)O)cc1

Energy above the relaxed shape: 1.93 eV

| atom | Fx (eV/Å) | Fy (eV/Å) | Fz (eV/Å) | x (Å) | y (Å) | z (Å) |
| --- | --- | --- | --- | --- | --- | --- |
| C1 | 0.42 | -0.05 | 1.03 | -3.40 | -0.98 | -3.41 |
| O2 | -3.31 | -0.94 | -0.99 | -3.32 | -0.99 | -1.99 |
| C3 | 1.99 | -0.02 | 3.81 | -2.21 | -0.76 | -1.39 |
| C4 | 5.11 | 1.40 | -4.71 | -2.23 | -0.81 | 0.08 |
| C5 | -4.87 | -1.13 | 5.35 | -1.00 | -0.59 | 0.72 |
| C6 | 3.90 | 1.05 | -3.09 | 0.15 | -0.34 | 0.16 |
| C7 | -0.68 | 2.42 | -1.01 | 1.42 | -0.07 | 0.93 |
| N8 | 1.95 | -3.16 | 2.90 | 1.51 | -0.96 | 1.96 |
| O9 | -6.23 | -1.48 | -3.57 | 2.57 | -0.07 | 0.04 |
| C10 | 2.15 | -0.81 | -1.92 | 1.24 | 1.38 | 1.56 |
| C11 | -4.68 | 4.14 | 0.76 | 2.53 | 1.73 | 2.31 |
| O12 | 3.04 | -2.44 | -0.32 | 3.59 | 1.26 | 2.38 |
| O13 | -0.01 | -1.32 | -0.57 | 2.29 | 2.94 | 2.98 |
| C14 | -2.33 | -1.21 | -0.86 | 0.18 | -0.23 | -1.22 |
| C15 | 1.36 | 1.13 | 0.06 | -1.00 | -0.53 | -1.98 |
| H16 | -0.08 | 0.51 | -0.95 | -3.08 | 0.01 | -3.67 |
| H17 | 0.23 | 0.26 | 0.32 | -4.42 | -1.23 | -3.72 |
| H18 | 0.24 | -0.25 | -0.45 | -2.71 | -1.72 | -3.79 |
| H19 | -4.09 | -1.13 | 2.58 | -3.08 | -1.09 | 0.46 |
| H20 | 0.07 | -0.07 | -2.22 | -1.04 | -0.62 | 1.89 |
| H21 | -0.08 | 1.22 | 0.10 | 1.46 | -1.96 | 1.66 |
| H22 | -1.54 | 0.13 | -0.91 | 2.41 | -0.89 | 2.51 |
| H23 | 5.35 | 1.54 | 3.80 | 3.25 | 0.14 | 0.55 |
| H24 | 0.13 | -0.46 | 0.79 | 1.17 | 2.09 | 0.69 |
| H25 | -0.06 | -0.14 | 0.45 | 0.35 | 1.49 | 2.15 |
| H26 | 0.35 | 0.51 | 0.35 | 3.11 | 3.05 | 3.45 |
| H27 | 1.30 | 0.36 | -0.44 | 1.05 | -0.06 | -1.77 |
| H28 | 0.37 | -0.07 | -0.28 | -0.98 | -0.44 | -3.05 |